Bonds broken and formed (calculated, gas phase, 298.15 K, bond dissociation enthalpies in kcal/mol, from a machine-learned potential, ±0.6 kcal/mol)

CC(=O)NCOC(=O)NC[N+](=O)[O-] + OO (hydrogen peroxide) -> O=C(O)NC[N+](=O)[O-] + CC(=O)NCOO: ΔH -3.1 kcal/mol
  broken: C-O in CC(=O)NCOC(=O)NC[N+](=O)[O-] 104.0, O-O in OO (hydrogen peroxide) 50.1
  formed: C-O in O=C(O)NC[N+](=O)[O-] 111.7, O-O in CC(=O)NCOO 45.5

CSc1cccnc1C(C)C + Cl (hydrogen chloride) -> CSc1ccc(Cl)nc1C(C)C + [H][H] (hydrogen): ΔH 13.0 kcal/mol
  broken: C-H in CSc1cccnc1C(C)C 106.9, Cl-H in Cl (hydrogen chloride) 103.0
  formed: C-Cl in CSc1ccc(Cl)nc1C(C)C 92.8, H-H in [H][H] (hydrogen) 104.1

BrCC=Cc1cccc(C2CC2)c1 + ClCl (chlorine) -> Cl (hydrogen chloride) + ClC(Br)C=Cc1cccc(C2CC2)c1: ΔH -26.1 kcal/mol
  broken: H-C in BrCC=Cc1cccc(C2CC2)c1 82.2, Cl-Cl in ClCl (chlorine) 57.8
  formed: H-Cl in Cl (hydrogen chloride) 103.0, C-Cl in ClC(Br)C=Cc1cccc(C2CC2)c1 63.1